# Bond strengths, computed (isolated molecules, 298.15 K, some bonds left out, machine-learned potential, ±0.5 kcal/mol)

## C=Cn1nc(Br)nc1N

bond	radicals formed	bond dissociation enthalpy (kcal/mol)
C-N	C=Cn1[c]nc(Br)n1 + amino radical, [NH2]	113.9
C-H	[CH]=Cn1nc(Br)nc1N + hydrogen atom, [H]	112.1
C-H	C=[C]n1nc(Br)nc1N + hydrogen atom, [H]	110.4
C-N	vinyl radical, [CH]=C + NC1=NC(Br)=N[N]1	90.2
N-H	C=Cn1nc(Br)nc1[NH] + hydrogen atom, [H]	88.7
C-Br	C=Cn1n[c]nc1N + bromine atom, [Br]	84.9

## C=Cn1nc(C)c(CN)c1O

bond	radicals formed	bond dissociation enthalpy (kcal/mol)
C-O	C=Cn1[c]c(CN)c(C)n1 + hydroxyl radical, [OH]	121.6
C-H	[CH]=Cn1nc(C)c(CN)c1O + hydrogen atom, [H]	114.6
C-H	C=[C]n1nc(C)c(CN)c1O + hydrogen atom, [H]	112.4
C-C	C=Cn1nc(C)[c]c1O + [CH2]N	109.0
C-C	C=Cn1n[c]c(CN)c1O + methyl radical, [CH3]	108.6
N-H	C=Cn1nc(C)c(C[NH])c1O + hydrogen atom, [H]	100.2
C-N	vinyl radical, [CH]=C + CC1=N[N]C(O)=C1CN	96.4
C-H	[CH2]c1nn(C=C)c(O)c1CN + hydrogen atom, [H]	90.6
C-H	C=Cn1nc(C)c([CH]N)c1O + hydrogen atom, [H]	86.8
C-N	[CH2]c1c(C)nn(C=C)c1O + amino radical, [NH2]	79.1
O-H	C=Cn1nc(C)c(CN)c1[O] + hydrogen atom, [H]	78.6

## C=Cn1nnc(F)n1

bond	radicals formed	bond dissociation enthalpy (kcal/mol)
C-F	C=Cn1n[c]nn1 + fluorine atom, [F]	132.0
C-H	[CH]=Cn1nnc(F)n1 + hydrogen atom, [H]	115.0
C-N	vinyl radical, [CH]=C + FC1=N[N]N=N1	110.9

## C=Cn1nnc(N(CC(O)C(C)=O)C(=O)c2ncsn2)n1

bond	radicals formed	bond dissociation enthalpy (kcal/mol)
C-N	C=Cn1n[c]nn1 + CC(=O)C(O)C[N]C(=O)c1ncsn1	117.0
C-H	[CH]=Cn1nnc(N(CC(O)C(C)=O)C(=O)c2ncsn2)n1 + hydrogen atom, [H]	114.9
C-H	C=[C]n1nnc(N(CC(O)C(C)=O)C(=O)c2ncsn2)n1 + hydrogen atom, [H]	114.8
C-H	C=Cn1nnc(N(CC(O)C(C)=O)C(=O)c2n[c]sn2)n1 + hydrogen atom, [H]	113.2
O-H	C=Cn1nnc(N(CC([O])C(C)=O)C(=O)c2ncsn2)n1 + hydrogen atom, [H]	109.6
C-N	vinyl radical, [CH]=C + CC(=O)C(O)CN(C(=O)c1ncsn1)C1=N[N]N=N1	102.1
C-C	C=Cn1nnc(N([C]=O)CC(O)C(C)=O)n1 + [c]1ncsn1	99.7
C-H	C=Cn1nnc(N([CH]C(O)C(C)=O)C(=O)c2ncsn2)n1 + hydrogen atom, [H]	98.5
C-H	[CH2]C(=O)C(O)CN(C(=O)c1ncsn1)c1nnn(C=C)n1 + hydrogen atom, [H]	96.6
C-O	C=Cn1nnc(N(C[CH]C(C)=O)C(=O)c2ncsn2)n1 + hydroxyl radical, [OH]	91.6
C-C	C=Cn1nnc(N(CC(O)[C]=O)C(=O)c2ncsn2)n1 + methyl radical, [CH3]	89.9
C-N	C=Cn1nnc([N]C(=O)c2ncsn2)n1 + [CH2]C(O)C(C)=O	87.1
C-N	C=Cn1nnc([N]CC(O)C(C)=O)n1 + O=[C]c1ncsn1	86.5
C-C	C=Cn1nnc(N(C[CH]O)C(=O)c2ncsn2)n1 + acetyl radical, C[C]=O	78.8
C-C	[CH2]N(C(=O)c1ncsn1)c1nnn(C=C)n1 + CC(=O)[CH]O	68.9

## C=Cn1nnc(NO)n1

bond	radicals formed	bond dissociation enthalpy (kcal/mol)
C-H	[CH]=Cn1nnc(NO)n1 + hydrogen atom, [H]	114.9
C-N	vinyl radical, [CH]=C + ONC1=N[N]N=N1	96.8
C-N	C=Cn1n[c]nn1 + [NH]O	93.2
N-H	C=Cn1nnc([N]O)n1 + hydrogen atom, [H]	79.8
O-H	C=Cn1nnc(N[O])n1 + hydrogen atom, [H]	76.6
N-O	C=Cn1nnc([NH])n1 + hydroxyl radical, [OH]	52.2

## C=Cn1nnc2c1C(S(C)(=O)=O)C(C(N)=O)(C(=O)OB(O)O)SC2

bond	radicals formed	bond dissociation enthalpy (kcal/mol)
B-O	C=Cn1nnc2c1C(S(C)(=O)=O)C(C(N)=O)(C(=O)O[B]O)SC2 + hydroxyl radical, [OH]	153.1
B-O	C=Cn1nnc2c1C(S(C)(=O)=O)C(C(N)=O)(C([O])=O)SC2 + O[B]O	130.0
O-H	C=Cn1nnc2c1C(S(C)(=O)=O)C(C(N)=O)(C(=O)OB([O])O)SC2 + hydrogen atom, [H]	122.4
C-H	[CH]=Cn1nnc2c1C(S(C)(=O)=O)C(C(N)=O)(C(=O)OB(O)O)SC2 + hydrogen atom, [H]	114.9
N-H	C=Cn1nnc2c1C(S(C)(=O)=O)C(C([NH])=O)(C(=O)OB(O)O)SC2 + hydrogen atom, [H]	113.2
C-H	C=[C]n1nnc2c1C(S(C)(=O)=O)C(C(N)=O)(C(=O)OB(O)O)SC2 + hydrogen atom, [H]	109.4
C-O	C=Cn1nnc2c1C(S(C)(=O)=O)C([C]=O)(C(N)=O)SC2 + [O]B(O)O	107.6
C-H	[CH2]S(=O)(=O)C1c2c(nnn2C=C)CSC1(C(N)=O)C(=O)OB(O)O + hydrogen atom, [H]	103.3
C-N	vinyl radical, [CH]=C + CS(=O)(=O)C1C2=C(CSC1(C(N)=O)C(=O)OB(O)O)N=N[N]2	101.5
C-N	C=Cn1nnc2c1C(S(C)(=O)=O)C([C]=O)(C(=O)OB(O)O)SC2 + amino radical, [NH2]	99.8
C-H	C=Cn1nnc2c1[C](S(C)(=O)=O)C(C(N)=O)(C(=O)OB(O)O)SC2 + hydrogen atom, [H]	92.7
C-H	C=Cn1nnc2c1C(S(C)(=O)=O)C(C(N)=O)(C(=O)OB(O)O)S[CH]2 + hydrogen atom, [H]	85.8
C-S	C=Cn1nnc2c1C([S](=O)=O)C(C(N)=O)(C(=O)OB(O)O)SC2 + methyl radical, [CH3]	72.1
C-C	C=Cn1nnc2c1C(S(C)(=O)=O)[C](C(N)=O)SC2 + O=[C]OB(O)O	70.8
C-C	C=Cn1nnc2c1C(S(C)(=O)=O)[C](C(=O)OB(O)O)SC2 + N[C]=O	66.3
C-S	C=Cn1nnc2c1[CH]C(C(N)=O)(C(=O)OB(O)O)SC2 + C[S](=O)=O	56.0